Bond dissociation enthalpy by substituent (calculated, gas phase, 298.15 K, machine-learned potential, ±2 kJ/mol):

substituent: molecule, product, bond dissociation enthalpy (kJ/mol)
- acetoxy: CC(=O)OCC(N)CCN, CC(=O)O[CH]C(N)CCN + [H], 421
- cyclopropyl: NCCC(N)CC1CC1, NCCC(N)[CH]C1CC1 + [H], 404
- mercapto: NCCC(N)CS, NCCC(N)[CH]S + [H], 395
- carboxy: NCCC(N)CC(=O)O, NCCC(N)[CH]C(=O)O + [H], 400
- formyl: NCCC(N)CC=O, NCCC(N)[CH]C=O + [H], 384
- trifluoromethyl: NCCC(N)CC(F)(F)F, NCCC(N)[CH]C(F)(F)F + [H], 424
- acetamido: CC(=O)NCC(N)CCN, CC(=O)N[CH]C(N)CCN + [H], 389
- fluoro: NCCC(N)CF, NCCC(N)[CH]F + [H], 419
- nitro: NCCC(N)C[N+](=O)[O-], NCCC(N)[CH][N+](=O)[O-] + [H], 406
- dimethylamino: CN(C)CC(N)CCN, CN(C)[CH]C(N)CCN + [H], 393
- bromo: NCCC(N)CBr, NCCC(N)[CH]Br + [H], 413
- cyano: N#CCC(N)CCN, N#C[CH]C(N)CCN + [H], 393
- methylthio: CSCC(N)CCN, CS[CH]C(N)CCN + [H], 395
- methylsulfonyl: CS(=O)(=O)CC(N)CCN, CS(=O)(=O)[CH]C(N)CCN + [H], 420
- ethynyl: C#CCC(N)CCN, C#C[CH]C(N)CCN + [H], 374
- ethyl: CCCC(N)CCN, CC[CH]C(N)CCN + [H], 415
- isopropyl: CC(C)CC(N)CCN, CC(C)[CH]C(N)CCN + [H], 415
- methoxycarbonyl: COC(=O)CC(N)CCN, COC(=O)[CH]C(N)CCN + [H], 399
- amino: NCCC(N)CN, N[CH]C(N)CCN + [H], 388
- hydroxymethyl: NCCC(N)CCO, NCCC(N)[CH]CO + [H], 413